# Isomers (computed, isolated molecules, 298.15 K)

## C5H7FN2O3 (±2 kJ/mol)

| isomer | relative enthalpy (kJ/mol) |
| --- | --- |
| NC(=O)CC(=O)O/N=C/CF | 0.0 |
| CC(=O)NCC(=O)O/N=C\F | 11.1 |
| O=C1C[C@H](F)CCN1[N+](=O)[O-] | 194.1 |
| O=C1C[C@H]([N+](=O)[O-])CCN1F | 307.6 |

## C6H9NO4 (±0.9 kJ/mol)

| isomer | relative enthalpy (kJ/mol) |
| --- | --- |
| CO/C(O)=C/C(=O)CC(N)=O | 0.0 |
| CO/C(O)=C\C(=O)CC(N)=O | 59.6 |

## C10H12N3OP (±1 kJ/mol)

| isomer | relative enthalpy (kJ/mol) |
| --- | --- |
| C#C[C@H](NO)[P@](C)c1ccnnc1C=C | 0.0 |
| C#C[C@H](NO)[P@@](C)c1ccnnc1C=C | 2.6 |